Enthalpies of isomers of C10H11F2N, computed (isolated molecules, 298.15 K, ±0.6 kcal/mol)

| isomer | ΔH relative to the lowest isomer listed (kcal/mol) |
| --- | --- |
| CN(/C=C/F)Cc1ccc(F)cc1 | 30.0 |
| FC(F)/C=N/CCc1ccccc1 | 12.7 |
| Nc1ccc([C@H]2C[C@@H]2C(F)F)cc1 | 12.2 |
| N=C(CCc1ccccc1)C(F)F | 6.2 |
| C/C(=C\c1ccc(N)cc1)C(F)F | 2.9 |
| Cc1ccc(C(=N)CC(F)F)cc1 | 0.0 |